# Effects of one substituent (calculated, isolated molecules, 298.15 K, ±2 kJ/mol)

## Bond dissociation enthalpy

substituent      molecule                         product                                  bond dissociation enthalpy (kJ/mol)
tert-butyl       CC(C)(C)C(Br)NC(=O)c1ccccc1      CC(C)(C)C(Br)[N]C(=O)c1ccccc1 + [H]      439.3
phenyl           O=C(NC(Br)c1ccccc1)c1ccccc1      O=C([N]C(Br)c1ccccc1)c1ccccc1 + [H]      440.1
cyclopropyl      O=C(NC(Br)C1CC1)c1ccccc1         O=C([N]C(Br)C1CC1)c1ccccc1 + [H]         441.4
methylthio       CSC(Br)NC(=O)c1ccccc1            CSC(Br)[N]C(=O)c1ccccc1 + [H]            442.8
methyl           CC(Br)NC(=O)c1ccccc1             CC(Br)[N]C(=O)c1ccccc1 + [H]             442.9
vinyl            C=CC(Br)NC(=O)c1ccccc1           C=CC(Br)[N]C(=O)c1ccccc1 + [H]           443.4
fluoro           O=C(NC(F)Br)c1ccccc1             O=C([N]C(F)Br)c1ccccc1 + [H]             444.3
mercapto         O=C(NC(S)Br)c1ccccc1             O=C([N]C(S)Br)c1ccccc1 + [H]             445.1
acetoxy          CC(=O)OC(Br)NC(=O)c1ccccc1       CC(=O)OC(Br)[N]C(=O)c1ccccc1 + [H]       446.7
chloro           O=C(NC(Cl)Br)c1ccccc1            O=C([N]C(Cl)Br)c1ccccc1 + [H]            447.1
H                O=C(NCBr)c1ccccc1                O=C([N]CBr)c1ccccc1 + [H]                447.3
ethynyl          C#CC(Br)NC(=O)c1ccccc1           C#CC(Br)[N]C(=O)c1ccccc1 + [H]           449.4
trifluoromethyl  O=C(NC(Br)C(F)(F)F)c1ccccc1      O=C([N]C(Br)C(F)(F)F)c1ccccc1 + [H]      449.5
benzyl           O=C(NC(Br)Cc1ccccc1)c1ccccc1     O=C([N]C(Br)Cc1ccccc1)c1ccccc1 + [H]     449.9
cyano            N#CC(Br)NC(=O)c1ccccc1           N#CC(Br)[N]C(=O)c1ccccc1 + [H]           451.4
bromo            O=C(NC(Br)Br)c1ccccc1            O=C([N]C(Br)Br)c1ccccc1 + [H]            453.3
aminomethyl      NCC(Br)NC(=O)c1ccccc1            NCC(Br)[N]C(=O)c1ccccc1 + [H]            454.8
carbamoyl        NC(=O)C(Br)NC(=O)c1ccccc1        NC(=O)C(Br)[N]C(=O)c1ccccc1 + [H]        455.7
nitro            O=C(NC(Br)[N+](=O)[O-])c1ccccc1  O=C([N]C(Br)[N+](=O)[O-])c1ccccc1 + [H]  456.7
methoxycarbonyl  COC(=O)C(Br)NC(=O)c1ccccc1       COC(=O)C(Br)[N]C(=O)c1ccccc1 + [H]       462.4

substituent      molecule                   product                         bond dissociation enthalpy (kJ/mol)
methylthio       COS(=O)(=O)OCSC            C[O] + CSCO[S](=O)=O            349.6
methoxy          COCOS(=O)(=O)OC            COCO[S](=O)=O + C[O]            349.6
formyl           COS(=O)(=O)OCC=O           C[O] + O=CCO[S](=O)=O           350.5
mercapto         COS(=O)(=O)OCS             C[O] + O=[S](=O)OCS             350.9
propynyl         CC#CCOS(=O)(=O)OC          CC#CCO[S](=O)=O + C[O]          351.9
vinyl            C=CCOS(=O)(=O)OC           C=CCO[S](=O)=O + C[O]           352.0
ethynyl          C#CCOS(=O)(=O)OC           C#CCO[S](=O)=O + C[O]           353.1
trimethylsilyl   COS(=O)(=O)OC[Si](C)(C)C   C[O] + C[Si](C)(C)CO[S](=O)=O   353.7
4-methoxyphenyl  COc1ccc(COS(=O)(=O)OC)cc1  COc1ccc(CO[S](=O)=O)cc1 + C[O]  354.7
4-methylphenyl   COS(=O)(=O)OCc1ccc(C)cc1   C[O] + Cc1ccc(CO[S](=O)=O)cc1   355.0
hydroxymethyl    COS(=O)(=O)OCCO            C[O] + O=[S](=O)OCCO            355.0
dimethylamino    COS(=O)(=O)OCN(C)C         C[O] + CN(C)CO[S](=O)=O         355.0
phenyl           COS(=O)(=O)OCc1ccccc1      C[O] + O=[S](=O)OCc1ccccc1      355.2
ethyl            CCCOS(=O)(=O)OC            CCCO[S](=O)=O + C[O]            355.9
tert-butyl       COS(=O)(=O)OCC(C)(C)C      C[O] + CC(C)(C)CO[S](=O)=O      356.1
hydroxy          COS(=O)(=O)OCO             C[O] + O=[S](=O)OCO             356.3
acetamido        COS(=O)(=O)OCNC(C)=O       C[O] + CC(=O)NCO[S](=O)=O       358.4
cyanomethyl      COS(=O)(=O)OCCC#N          C[O] + N#CCCO[S](=O)=O          361.6
2-oxopropyl      COS(=O)(=O)OCCC(C)=O       C[O] + CC(=O)CCO[S](=O)=O       361.8
carboxymethyl    COS(=O)(=O)OCCC(=O)O       C[O] + O=C(O)CCO[S](=O)=O       362.1

## Deprotonation enthalpy

substituent      molecule           product                deprotonation enthalpy (kJ/mol)
nitro            COCOC[N+](=O)[O-]  COCO[CH-][N+](=O)[O-]  1489.9
formyl           COCOCC=O           COCO[CH-]C=O           1502.5
acetyl           COCOCC(C)=O        COCO[CH-]C(C)=O        1515.8
methylsulfonyl   COCOCS(C)(=O)=O    COCO[CH-]S(C)(=O)=O    1532.4
carboxy          COCOCC(=O)O        COCO[CH-]C(=O)O        1536.4
methoxycarbonyl  COCOCC(=O)OC       COCO[CH-]C(=O)OC       1544.3
cyano            COCOCC#N           COCO[CH-]C#N           1553.7
carbamoyl        COCOCC(N)=O        COCO[CH-]C(N)=O        1568.0